Conformers of COC/C=C/Cc1ccc(F)cc1, computed (isolated molecules, atoms numbered as in the SMILES, hydrogens last, machine-learned potential, ±0.004 eV)

conformer  shape                                                                   ΔE (eV)
1          C1-O2-C3-C4 -70°; O2-C3-C4-C5 120°; C4-C5-C6-C7 118°; C5-C6-C7-C8 107°  0.000
2          C1-O2-C3-C4 -180°; O2-C3-C4-C5 0°; C4-C5-C6-C7 0°; C5-C6-C7-C8 88°      0.004
3          C1-O2-C3-C4 -68°; O2-C3-C4-C5 124°; C4-C5-C6-C7 4°; C5-C6-C7-C8 -93°    0.009
4          C1-O2-C3-C4 176°; O2-C3-C4-C5 121°; C4-C5-C6-C7 117°; C5-C6-C7-C8 128°  0.009
5          C1-O2-C3-C4 -178°; O2-C3-C4-C5 -121°; C4-C5-C6-C7 0°; C5-C6-C7-C8 92°   0.019